Reaction energies, computed (isolated molecules, 298.15 K, ±0.8 kcal/mol):

reaction	type	reaction enthalpy (kcal/mol)
COCC(O)=CC=O + water, O -> COCC(O)C(O)C=O	reverse of the loss of water	2.7
CC(O)C(O)C=O + dimethyl ether, COC -> COCC(O)C(O)C=O + methane, C	reverse of the exchange of groups with methane	-5.6
COCC(O)C(O)C(O)C#N -> COCC(O)C(O)C=O + hydrogen cyanide, C#N	reverse of the addition of hydrogen cyanide to the carbonyl group	13.1
COC=CC(O)C=O + water, O -> COCC(O)C(O)C=O	reverse of the loss of water	-9.2
COCC(=O)C(O)C=O + hydrogen, [H][H] -> COCC(O)C(O)C=O	reverse of the loss of hydrogen from the alcohol	-20.3
COCC(O)C(O)C=NO + water, O -> COCC(O)C(O)C=O + hydroxylamine, NO	reverse of the oxime formation	11.2
COCC(O)C(=O)C=O + hydrogen, [H][H] -> COCC(O)C(O)C=O	reverse of the loss of hydrogen from the alcohol	-22.2
COC(Cl)C(O)C(O)C=O + hydrogen chloride, Cl -> COCC(O)C(O)C=O + chlorine, ClCl	reverse of the chlorination of a saturated carbon	32.9
Nc1ccc(C2CSCS2)c(Cl)c1 + hydrogen chloride, Cl -> Nc1ccc(C2CSCS2)cc1 + chlorine, ClCl	reverse of the chlorination of the aromatic ring	29.8
Nc1ccc(C2CSCS2)c([N+](=O)[O-])c1 + water, O -> Nc1ccc(C2CSCS2)cc1 + nitric acid, O[N+](=O)[O-]	reverse of the nitration of the aromatic ring with nitric acid	28.3
Nc1ccc(C2CS(=O)CS2)cc1 + water, O -> Nc1ccc(C2CSCS2)cc1 + hydrogen peroxide, OO	reverse of the oxidation of the sulfur atom with hydrogen peroxide	52.5
Nc1ccc(C2SCSC2Cl)cc1 + hydrogen chloride, Cl -> Nc1ccc(C2CSCS2)cc1 + chlorine, ClCl	reverse of the chlorination of a saturated carbon	28.7
Nc1ccc(C2CSCS2)cc1[N+](=O)[O-] + water, O -> Nc1ccc(C2CSCS2)cc1 + nitric acid, O[N+](=O)[O-]	reverse of the nitration of the aromatic ring with nitric acid	32.3
Nc1ccc(C2CSCS2)cc1Cl + hydrogen chloride, Cl -> Nc1ccc(C2CSCS2)cc1 + chlorine, ClCl	reverse of the chlorination of the aromatic ring	30.5
Nc1ccc(C2CSC(Cl)S2)cc1 + hydrogen chloride, Cl -> Nc1ccc(C2CSCS2)cc1 + chlorine, ClCl	reverse of the chlorination of a saturated carbon	28.8
Nc1ccc(C2CSCS2=O)cc1 + water, O -> Nc1ccc(C2CSCS2)cc1 + hydrogen peroxide, OO	reverse of the oxidation of the sulfur atom with hydrogen peroxide	53.4
O=[N+]([O-])c1cc(Cl)ccc1-c1cccnc1 + water, O -> 3-(4-chlorophenyl)pyridine, Clc1ccc(-c2cccnc2)cc1 + nitric acid, O[N+](=O)[O-]	reverse of the nitration of the aromatic ring with nitric acid	24.4
Clc1ccc(-c2ccc(Cl)nc2)cc1 + hydrogen chloride, Cl -> 3-(4-chlorophenyl)pyridine, Clc1ccc(-c2cccnc2)cc1 + chlorine, ClCl	reverse of the chlorination of the aromatic ring	30.6
O=[N+]([O-])c1ccncc1-c1ccc(Cl)cc1 + water, O -> 3-(4-chlorophenyl)pyridine, Clc1ccc(-c2cccnc2)cc1 + nitric acid, O[N+](=O)[O-]	reverse of the nitration of the aromatic ring with nitric acid	24.1
Clc1ccc(-c2cncc(Cl)c2)cc1 + hydrogen chloride, Cl -> 3-(4-chlorophenyl)pyridine, Clc1ccc(-c2cccnc2)cc1 + chlorine, ClCl	reverse of the chlorination of the aromatic ring	28.5
Nc1ccc(CC(=O)C(O)CCC(=O)O)cc1 -> Nc1ccc(CC(=O)C=CCC(=O)O)cc1 + water, O	reverse of the addition of water to the C=C bond	11.3
CC=CC(=O)Cc1ccc(N)cc1 + carbon dioxide, O=C=O -> Nc1ccc(CC(=O)C=CCC(=O)O)cc1	reverse of the loss of carbon dioxide	7.8
Nc1ccc(CC(O)(O)C=CCC(=O)O)cc1 -> Nc1ccc(CC(=O)C=CCC(=O)O)cc1 + water, O	reverse of the hydration of the carbonyl group	4.0
Nc1ccc(C(Cl)C(=O)C=CCC(=O)O)cc1 + hydrogen chloride, Cl -> Nc1ccc(CC(=O)C=CCC(=O)O)cc1 + chlorine, ClCl	reverse of the chlorination of a saturated carbon	25.9
Nc1ccc(CC(=O)C=CCC(=O)O)cc1[N+](=O)[O-] + water, O -> Nc1ccc(CC(=O)C=CCC(=O)O)cc1 + nitric acid, O[N+](=O)[O-]	reverse of the nitration of the aromatic ring with nitric acid	32.1
Nc1ccc(CC(=O)C(Cl)CCC(=O)O)cc1 -> Nc1ccc(CC(=O)C=CCC(=O)O)cc1 + hydrogen chloride, Cl	reverse of the addition of hydrogen chloride to the C=C bond	12.6
Nc1ccc(CC(=O)C2CC=CCC2CC(=O)O)cc1 -> Nc1ccc(CC(=O)C=CCC(=O)O)cc1 + 1,3-butadiene, C=CC=C	reverse of the Diels-Alder reaction with 1,3-butadiene	38.9
Nc1ccc(CC(=O)CCCC(=O)O)cc1 -> Nc1ccc(CC(=O)C=CCC(=O)O)cc1 + hydrogen, [H][H]	reverse of the hydrogenation of the C=C bond	28.4